Calculated effects of one substituent (isolated molecules, 298.15 K, machine-learned potential, ±0.5 kcal/mol):

Bond dissociation enthalpy

substituent: molecule, product, bond dissociation enthalpy (kcal/mol)
- 2-oxopropyl: CC(=O)CCCCC#N, CC(=O)CC[CH]CC#N + [H], 99.5
- acetoxy: CC(=O)OCCCC#N, CC(=O)OC[CH]CC#N + [H], 101.5
- isopropyl: CC(C)CCCC#N, CC(C)C[CH]CC#N + [H], 99.6
- acetyl: CC(=O)CCCC#N, CC(=O)C[CH]CC#N + [H], 100.7
- methoxycarbonyl: COC(=O)CCCC#N, COC(=O)C[CH]CC#N + [H], 101.1
- methylthio: CSCCCC#N, CSC[CH]CC#N + [H], 99.2
- cyano: N#CCCCC#N, N#CC[CH]CC#N + [H], 102.2
- methylsulfinyl: CS(=O)CCCC#N, CS(=O)C[CH]CC#N + [H], 98.5
- phenyl: N#CCCCc1ccccc1, N#CC[CH]Cc1ccccc1 + [H], 100.8
- cyanomethyl: N#CCCCCC#N, N#CC[CH]CCC#N + [H], 100.5
- H: CCCC#N, C[CH]CC#N + [H], 100.2
- 2-hydroxyethyl: N#CCCCCCO, N#CC[CH]CCCO + [H], 100.0
- chloro: N#CCCCCl, N#CC[CH]CCl + [H], 100.0

- chloro: O=C(CCCCCl)OO, O=C(C[CH]CCCl)OO + [H], 99.6
- H: CCCCC(=O)OO, CC[CH]CC(=O)OO + [H], 100.3
- tert-butyl: CC(C)(C)CCCCC(=O)OO, CC(C)(C)CC[CH]CC(=O)OO + [H], 100.1
- carboxy: O=C(O)CCCCC(=O)OO, O=C(O)CC[CH]CC(=O)OO + [H], 99.1
- formyl: O=CCCCCC(=O)OO, O=CCC[CH]CC(=O)OO + [H], 100.1
- methylsulfonyl: CS(=O)(=O)CCCCC(=O)OO, CS(=O)(=O)CC[CH]CC(=O)OO + [H], 98.6
- methylthio: CSCCCCC(=O)OO, CSCC[CH]CC(=O)OO + [H], 99.4
- vinyl: C=CCCCCC(=O)OO, C=CCC[CH]CC(=O)OO + [H], 99.6

Deprotonation enthalpy

substituent: molecule, product, deprotonation enthalpy (kcal/mol)
- methoxycarbonyl: COC(=O)CNC(=O)NCBr, COC(=O)C[N-]C(=O)NCBr, 344.0
- acetyl: CC(=O)CNC(=O)NCBr, CC(=O)C[N-]C(=O)NCBr, 340.6
- chloro: O=C(NCCl)NCBr, O=C([N-]CCl)NCBr, 336.0
- acetamido: CC(=O)NCNC(=O)NCBr, CC(=O)NC[N-]C(=O)NCBr, 340.6
- tert-butyl: CC(C)(C)CNC(=O)NCBr, CC(C)(C)C[N-]C(=O)NCBr, 345.6
- benzyl: O=C(NCBr)NCCc1ccccc1, O=C([N-]CCc1ccccc1)NCBr, 345.8
- formyl: O=CCNC(=O)NCBr, O=CC[N-]C(=O)NCBr, 341.3
- carboxy: O=C(O)CNC(=O)NCBr, O=C(O)C[N-]C(=O)NCBr, 331.5
- amino: NCNC(=O)NCBr, NC[N-]C(=O)NCBr, 345.7
- cyano: N#CCNC(=O)NCBr, N#CC[N-]C(=O)NCBr, 332.9
- vinyl: C=CCNC(=O)NCBr, C=CC[N-]C(=O)NCBr, 345.0
- phenyl: O=C(NCBr)NCc1ccccc1, O=C([N-]Cc1ccccc1)NCBr, 343.5
- methoxy: COCNC(=O)NCBr, COC[N-]C(=O)NCBr, 344.1
- acetoxy: CC(=O)OCNC(=O)NCBr, CC(=O)OC[N-]C(=O)NCBr, 343.2
- trifluoromethyl: O=C(NCBr)NCC(F)(F)F, O=C([N-]CC(F)(F)F)NCBr, 336.5
- ethynyl: C#CCNC(=O)NCBr, C#CC[N-]C(=O)NCBr, 342.8
- methylthio: CSCNC(=O)NCBr, CSC[N-]C(=O)NCBr, 341.4
- mercapto: O=C(NCS)NCBr, O=C([N-]CS)NCBr, 339.7
- hydroxymethyl: O=C(NCBr)NCCO, O=C([N-]CCO)NCBr, 340.2
- carbamoyl: NC(=O)CNC(=O)NCBr, NC(=O)C[N-]C(=O)NCBr, 336.5